Calculated conformers (gas phase, atoms numbered as in the SMILES, hydrogens last, ±0.004 eV)

**CCCOC(=O)/C=C/C(F)F**

conformer: shape | energy above the lowest (eV)
1: C1-C2-C3-O4 -64°; C2-C3-O4-C5 178°; C3-O4-C5-O6 0°; O4-C5-C7-C8 180°; C7-C8-C9-F10 121° | 0.000
2: C1-C2-C3-O4 -178°; C2-C3-O4-C5 -84°; C3-O4-C5-O6 -1°; O4-C5-C7-C8 176°; C7-C8-C9-F10 6° | 0.008
3: C1-C2-C3-O4 179°; C2-C3-O4-C5 179°; C3-O4-C5-O6 0°; O4-C5-C7-C8 177°; C7-C8-C9-F10 5° | 0.009
4: C1-C2-C3-O4 -60°; C2-C3-O4-C5 -84°; C3-O4-C5-O6 0°; O4-C5-C7-C8 176°; C7-C8-C9-F10 5° | 0.012
5: C1-C2-C3-O4 64°; C2-C3-O4-C5 -178°; C3-O4-C5-O6 0°; O4-C5-C7-C8 1°; C7-C8-C9-F10 -120° | 0.012

**CCCOC(=O)/C=C\C(F)F**

1: C1-C2-C3-O4 -64°; C2-C3-O4-C5 179°; C3-O4-C5-O6 0°; O4-C5-C7-C8 180°; C7-C8-C9-F10 121° | 0.000
2: C1-C2-C3-O4 -180°; C2-C3-O4-C5 180°; C3-O4-C5-O6 0°; O4-C5-C7-C8 -180°; C7-C8-C9-F10 122° | 0.004
3: C1-C2-C3-O4 -59°; C2-C3-O4-C5 -84°; C3-O4-C5-O6 -1°; O4-C5-C7-C8 180°; C7-C8-C9-F10 124° | 0.008
4: C1-C2-C3-O4 65°; C2-C3-O4-C5 -104°; C3-O4-C5-O6 0°; O4-C5-C7-C8 179°; C7-C8-C9-F10 123° | 0.020